## Calculated deprotonation enthalpies (isolated molecules, 298.15 K, machine-learned potential, ±2 kJ/mol)

### COC(=O)C(=CCC(C)=O)C1CC1

| ion formed | atom | deprotonation enthalpy (kJ/mol) |
| --- | --- | --- |
| [CH2-]C(=O)CC=C(C(=O)OC)C1CC1 | C | 1507.8 |

### [N-]=[N+]=NC(=O)C1CC(CN)CO1

| ion formed | atom | deprotonation enthalpy (kJ/mol) |
| --- | --- | --- |
| [N-]=[N+]=NC(=O)[C-]1CC(CN)CO1 | C | 1501.1 |